**Bond strengths (calculated, gas phase, 298.15 K, machine-learned potential, ±3 kJ/mol)**

COC(=O)c1cc2ccc(S(C)(=O)=O)cc2o1:

| bond | radicals formed | bond dissociation enthalpy (kJ/mol) |
| --- | --- | --- |
| C-O | [CH3] + CS(=O)(=O)c1ccc2cc(C([O])=O)oc2c1 | 376.0 |
| C-O | C[O] + CS(=O)(=O)c1ccc2cc([C]=O)oc2c1 | 421.6 |
| C-C | CO[C]=O + CS(=O)(=O)c1ccc2c[c]oc2c1 | 470.6 |
| C-S | COC(=O)c1cc2cc[c]cc2o1 + C[S](=O)=O | 347.2 |
| C-S | COC(=O)c1cc2ccc([S](=O)=O)cc2o1 + [CH3] | 300.8 |
| C-H | [CH2]OC(=O)c1cc2ccc(S(C)(=O)=O)cc2o1 + [H] | 416.6 |
| C-H | COC(=O)c1[c]c2ccc(S(C)(=O)=O)cc2o1 + [H] | 508.4 |
| C-H | COC(=O)c1cc2[c]cc(S(C)(=O)=O)cc2o1 + [H] | 477.7 |
| C-H | COC(=O)c1cc2c[c]c(S(C)(=O)=O)cc2o1 + [H] | 481.0 |
| C-H | [CH2]S(=O)(=O)c1ccc2cc(C(=O)OC)oc2c1 + [H] | 435.8 |
| C-H | COC(=O)c1cc2ccc(S(C)(=O)=O)[c]c2o1 + [H] | 490.1 |

COc1cccc(NCC(C)C)c1:

| bond | radicals formed | bond dissociation enthalpy (kJ/mol) |
| --- | --- | --- |
| C-O | [CH3] + CC(C)CNc1cccc([O])c1 | 266.4 |
| C-O | C[O] + CC(C)CNc1c[c]ccc1 | 425.9 |
| C-N | COc1c[c]ccc1 + CC(C)C[NH] | 419.9 |
| C-N | COc1cccc([NH])c1 + [CH2]C(C)C | 306.2 |
| C-C | [CH2]Nc1cccc(OC)c1 + C[CH]C | 332.5 |
| C-C | C[CH]CNc1cccc(OC)c1 + [CH3] | 373.4 |
| C-H | [CH2]Oc1cccc(NCC(C)C)c1 + [H] | 407.4 |
| C-H | COc1[c]ccc(NCC(C)C)c1 + [H] | 475.5 |
| C-H | COc1c[c]cc(NCC(C)C)c1 + [H] | 469.3 |
| C-H | COc1cc[c]c(NCC(C)C)c1 + [H] | 475.1 |
| N-H | COc1cccc([N]CC(C)C)c1 + [H] | 367.2 |
| C-H | COc1cccc(N[CH]C(C)C)c1 + [H] | 382.4 |
| C-H | COc1cccc(NC[C](C)C)c1 + [H] | 406.1 |
| C-H | [CH2]C(C)CNc1cccc(OC)c1 + [H] | 425.3 |
| C-H | COc1[c]c(NCC(C)C)ccc1 + [H] | 475.2 |